Conformers, calculated (isolated molecules, atoms numbered as in the SMILES, hydrogens last, ±0.4 kJ/mol)

O=C1C[C@H]([C@@H]2CO2)N1

conformer	shape	relative energy (kJ/mol)
1	C3-C4-C5-C6 -75°	0.0
2	C3-C4-C5-C6 157°	3.3
3	C3-C4-C5-C6 42°	5.4

15
O=C1C[C@H]([C@@H]2CO2)N1 conformer 1, 0.0 kJ/mol
O -2.40 -1.72 -0.47
C -1.38 -1.11 -0.60
C 0.12 -1.45 -0.61
C 0.35 0.07 -0.81
C 1.04 0.77 0.32
C 0.36 1.07 1.58
O 0.58 2.10 0.60
N -1.10 0.22 -0.81
H 0.49 -1.86 0.33
H 0.42 -2.08 -1.44
H 0.80 0.34 -1.76
H 2.12 0.67 0.33
H 0.95 1.18 2.48
H -0.67 0.78 1.71
H -1.69 1.03 -0.85

15
O=C1C[C@H]([C@@H]2CO2)N1 conformer 2, 3.3 kJ/mol
O 0.30 2.53 -2.20
C 0.20 1.54 -1.54
C -0.82 0.39 -1.40
C 0.17 -0.21 -0.37
C -0.34 -0.35 1.03
C 0.24 -1.32 1.95
O -1.00 -1.58 1.30
N 1.01 0.98 -0.58
H -1.78 0.69 -0.99
H -0.96 -0.18 -2.31
H 0.63 -1.14 -0.70
H -0.83 0.53 1.44
H 0.17 -1.15 3.02
H 1.07 -1.94 1.62
H 1.94 1.21 -0.28

15
O=C1C[C@H]([C@@H]2CO2)N1 conformer 3, 5.4 kJ/mol
O -2.31 1.31 -1.86
C -1.49 0.64 -1.30
C -1.35 0.01 0.10
C -0.03 -0.59 -0.43
C 1.24 -0.18 0.25
C 1.32 -0.05 1.70
O 1.25 1.11 0.87
N -0.29 0.10 -1.69
H -1.22 0.76 0.89
H -2.12 -0.70 0.36
H -0.05 -1.68 -0.53
H 2.16 -0.41 -0.29
H 2.27 -0.19 2.21
H 0.43 -0.23 2.30
H 0.18 0.11 -2.58

O=C1C[C@H](CF)N1

conformer	shape	relative energy (kJ/mol)
1	C3-C4-C5-F6 -168°	0.0
2	C3-C4-C5-F6 -44°	4.6

13
O=C1C[C@H](CF)N1 conformer 1, 0.0 kJ/mol
O -1.16 -0.18 2.62
C -0.78 -0.20 1.48
C 0.23 -1.04 0.68
C -0.19 -0.18 -0.53
C 0.89 0.67 -1.12
F 0.33 1.57 -2.02
N -1.10 0.53 0.37
H -0.01 -2.09 0.62
H 1.27 -0.91 1.00
H -0.72 -0.73 -1.31
H 1.61 0.06 -1.67
H 1.40 1.24 -0.35
H -1.77 1.26 0.21

13
O=C1C[C@H](CF)N1 conformer 2, 4.6 kJ/mol
O 2.71 0.58 -0.67
C 1.53 0.48 -0.48
C 0.53 0.98 0.57
C -0.54 0.21 -0.24
C -1.21 -0.95 0.45
F -0.27 -1.71 1.13
N 0.52 -0.14 -1.18
H 0.71 0.59 1.57
H 0.41 2.06 0.60
H -1.31 0.85 -0.69
H -1.71 -1.60 -0.26
H -1.93 -0.58 1.18
H 0.55 -0.75 -1.98

O=C1C[C@H](OC(F)(F)F)N1

conformer	shape	relative energy (kJ/mol)
1	C3-C4-O5-C6 173°; C4-O5-C6-F7 174°	0.0
2	C3-C4-O5-C6 93°; C4-O5-C6-F7 -57°	3.8
3	C3-C4-O5-C6 -73°; C4-O5-C6-F7 -71°	11.2

14
O=C1C[C@H](OC(F)(F)F)N1 conformer 1, 0.0 kJ/mol
O 0.03 0.70 -3.17
C -0.05 0.30 -2.04
C -1.11 -0.43 -1.19
C -0.04 -0.41 -0.09
O -0.49 0.36 1.03
C 0.31 0.31 2.11
F -0.15 1.16 3.01
F 1.57 0.64 1.81
F 0.35 -0.91 2.66
N 0.83 0.29 -0.98
H -1.98 0.17 -0.95
H -1.39 -1.41 -1.57
H 0.33 -1.37 0.27
H 1.79 0.60 -0.89

14
O=C1C[C@H](OC(F)(F)F)N1 conformer 2, 3.8 kJ/mol
O 2.65 1.63 -1.11
C 1.64 1.15 -0.70
C 1.19 0.38 0.55
C -0.22 0.43 -0.08
O -0.73 -0.84 -0.52
C -1.48 -1.49 0.38
F -0.82 -1.70 1.53
F -1.82 -2.66 -0.13
F -2.59 -0.82 0.70
N 0.34 1.14 -1.19
H 1.60 -0.62 0.64
H 1.31 0.93 1.48
H -1.00 0.95 0.47
H -0.08 1.54 -2.01

14
O=C1C[C@H](OC(F)(F)F)N1 conformer 3, 11.2 kJ/mol
O -1.45 0.53 2.43
C -0.99 0.53 1.33
C -1.48 0.17 -0.08
C -0.12 0.73 -0.55
O 0.74 -0.14 -1.30
C 1.38 -1.15 -0.67
F 2.36 -0.71 0.12
F 0.57 -1.90 0.08
F 1.92 -1.92 -1.60
N 0.22 0.95 0.83
H -1.63 -0.89 -0.26
H -2.34 0.74 -0.41
H -0.16 1.61 -1.18
H 0.99 1.44 1.25

O=C1C[C@H](Oc2ccccc2)N1

conformer	shape	relative energy (kJ/mol)
1	C3-C4-O5-C6 -171°; C4-O5-C6-C7 -1°	0.0
2	C3-C4-O5-C6 82°; C4-O5-C6-C7 172°	1.8
3	C3-C4-O5-C6 -174°; C4-O5-C6-C7 -77°	6.4
4	C3-C4-O5-C6 -37°; C4-O5-C6-C7 -74°	9.1